Computed vibrations (isolated molecules, harmonic)

C=C(C)/C(O)=C/C(=O)CNC(C)=O, C9H13NO3:

Frequencies (harmonic, cm-1): 23, 45, 50, 60, 74, 122, 142, 174, 182, 220, 223, 299, 349, 397, 404, 456, 468, 481, 559, 574, 630, 643, 658, 712, 767, 817, 859, 898, 955, 958, 970, 998, 1003, 1014, 1028, 1062, 1073, 1148, 1160, 1205, 1244, 1267, 1328, 1376, 1407, 1410, 1432, 1441, 1475, 1481, 1487, 1493, 1500, 1508, 1548, 1637, 1663, 1699, 1741, 3033, 3041, 3059, 3061, 3105, 3138, 3144, 3150, 3163, 3236, 3263, 3292, 3631
Zero-point energy: 133.4 kcal/mol
Entropy at 298.15 K (vibrations below 60 cm^-1 counted as 60): 506.1 J/(mol K)
Rotational constants (GHz): 2.398, 0.284, 0.255

C=C(C)/C(O)=C\C(=O)CNC(C)=O, C9H13NO3:

Frequencies (harmonic, cm-1): 18, 40, 48, 51, 67, 95, 146, 166, 178, 198, 236, 247, 279, 318, 347, 441, 468, 484, 500, 570, 585, 630, 647, 668, 726, 749, 774, 852, 936, 949, 962, 989, 1002, 1013, 1032, 1062, 1076, 1101, 1190, 1217, 1240, 1245, 1271, 1331, 1380, 1408, 1412, 1439, 1456, 1481, 1486, 1487, 1499, 1503, 1549, 1657, 1692, 1733, 1749, 3031, 3042, 3058, 3060, 3118, 3142, 3147, 3147, 3150, 3189, 3240, 3619, 3807
Zero-point energy: 132.7 kcal/mol
Entropy at 298.15 K (vibrations below 60 cm^-1 counted as 60): 517.3 J/(mol K)
Rotational constants (GHz): 1.958, 0.313, 0.285

C=C(C)/C(O)=C/C(=O)CS, C7H10O2S:

Frequencies (harmonic, cm-1): 27, 50, 93, 133, 167, 200, 226, 248, 301, 364, 401, 416, 464, 528, 602, 645, 692, 760, 774, 812, 829, 874, 918, 952, 955, 973, 1020, 1028, 1073, 1149, 1163, 1246, 1270, 1340, 1408, 1426, 1440, 1466, 1476, 1493, 1508, 1636, 1661, 1699, 2703, 3040, 3082, 3104, 3137, 3154, 3162, 3234, 3242, 3262
Zero-point energy: 98.7 kcal/mol
Entropy at 298.15 K (vibrations below 60 cm^-1 counted as 60): 436.6 J/(mol K)
Rotational constants (GHz): 2.122, 0.570, 0.481

C=C(C)/C(O)=C/C(=O)C[N+](=O)[O-], C7H9NO4:

Frequencies (harmonic, cm-1): 17, 43, 61, 92, 121, 133, 190, 225, 300, 361, 397, 421, 462, 469, 490, 588, 590, 663, 695, 759, 780, 816, 878, 912, 945, 961, 971, 980, 1003, 1029, 1073, 1180, 1219, 1231, 1330, 1338, 1404, 1413, 1422, 1442, 1451, 1484, 1494, 1509, 1611, 1632, 1655, 1696, 3042, 3107, 3114, 3140, 3164, 3188, 3238, 3254, 3263
Zero-point energy: 100.7 kcal/mol
Entropy at 298.15 K (vibrations below 60 cm^-1 counted as 60): 458.9 J/(mol K)
Rotational constants (GHz): 1.514, 0.563, 0.439

C=C(C)/C(O)=C\C(=O)C[N+](=O)[O-], C7H9NO4:

Frequencies (harmonic, cm-1): 16, 35, 51, 80, 105, 155, 175, 181, 249, 280, 336, 358, 453, 463, 504, 517, 593, 605, 668, 700, 744, 765, 804, 860, 939, 944, 961, 970, 995, 1034, 1076, 1148, 1213, 1227, 1264, 1322, 1347, 1409, 1412, 1440, 1454, 1461, 1487, 1504, 1610, 1649, 1688, 1740, 3046, 3110, 3122, 3148, 3148, 3193, 3199, 3241, 3799
Zero-point energy: 100.1 kcal/mol
Entropy at 298.15 K (vibrations below 60 cm^-1 counted as 60): 469.2 J/(mol K)
Rotational constants (GHz): 1.725, 0.529, 0.473

C=C(C)/C(O)=C\C(C)=O, C7H10O2:

Frequencies (harmonic, cm-1): 37, 80, 115, 150, 171, 183, 243, 257, 326, 371, 448, 472, 567, 591, 636, 666, 742, 772, 854, 931, 945, 960, 984, 1033, 1044, 1075, 1168, 1218, 1262, 1336, 1392, 1407, 1436, 1452, 1476, 1485, 1486, 1505, 1656, 1693, 1749, 3040, 3042, 3111, 3116, 3145, 3146, 3164, 3187, 3239, 3810
Zero-point energy: 97.7 kcal/mol
Entropy at 298.15 K (vibrations below 60 cm^-1 counted as 60): 415.1 J/(mol K)
Rotational constants (GHz): 2.495, 1.172, 0.930